## Computed conformers (gas phase, atoms numbered as in the SMILES, hydrogens last, ±0.1 kcal/mol)

### CC(=O)NC/C=C\S(C)(=O)=O

conformer: shape | relative energy (kcal/mol)
1: C1-C2-N4-C5 174°; C2-N4-C5-C6 -78°; N4-C5-C6-C7 -85°; C6-C7-S8-C9 -91°; hydrogen bond N4-H···O10 2.27 Å | 0.00
2: C1-C2-N4-C5 176°; C2-N4-C5-C6 -79°; N4-C5-C6-C7 -84°; C6-C7-S8-C9 -90°; hydrogen bond N4-H···O11 2.25 Å | 0.02
3: C1-C2-N4-C5 180°; C2-N4-C5-C6 78°; N4-C5-C6-C7 -132°; C6-C7-S8-C9 88° | 0.04
4: C1-C2-N4-C5 -176°; C2-N4-C5-C6 67°; N4-C5-C6-C7 59°; C6-C7-S8-C9 -101°; hydrogen bond N4-H···O10 2.26 Å | 0.55

### CC(=O)NC/C=C\[N+](=O)[O-]

1: C1-C2-N4-C5 -176°; C2-N4-C5-C6 73°; N4-C5-C6-C7 80°; C6-C7-N8-O9 -17° | 0.00
2: C1-C2-N4-C5 -176°; C2-N4-C5-C6 71°; N4-C5-C6-C7 76°; C6-C7-N8-O9 -11° | 0.01
3: C1-C2-N4-C5 -177°; C2-N4-C5-C6 -70°; N4-C5-C6-C7 -164°; C6-C7-N8-O9 172° | 0.84

### CC(=O)NC/C=C\c1ccc(C)cc1

1: C1-C2-N4-C5 176°; C2-N4-C5-C6 -83°; N4-C5-C6-C7 -133°; C6-C7-C8-C9 -40° | 0.00
2: C1-C2-N4-C5 174°; C2-N4-C5-C6 -133°; N4-C5-C6-C7 42°; C6-C7-C8-C9 35° | 0.08
3: C1-C2-N4-C5 -177°; C2-N4-C5-C6 92°; N4-C5-C6-C7 -130°; C6-C7-C8-C9 43° | 0.33
4: C1-C2-N4-C5 -175°; C2-N4-C5-C6 81°; N4-C5-C6-C7 114°; C6-C7-C8-C9 135° | 0.75
5: C1-C2-N4-C5 170°; C2-N4-C5-C6 -73°; N4-C5-C6-C7 -37°; C6-C7-C8-C9 -53° | 1.16

### CC(=O)NC/C=C/c1ccc([N+](=O)[O-])cc1

1: C1-C2-N4-C5 -175°; C2-N4-C5-C6 79°; N4-C5-C6-C7 122°; C6-C7-C8-C9 168°; C10-C11-N12-O13 -180° | 0.00
2: C1-C2-N4-C5 -176°; C2-N4-C5-C6 82°; N4-C5-C6-C7 122°; C6-C7-C8-C9 -172°; C10-C11-N12-O13 180° | 0.05
3: C1-C2-N4-C5 178°; C2-N4-C5-C6 -92°; N4-C5-C6-C7 -122°; C6-C7-C8-C9 9°; C10-C11-N12-O13 -1° | 0.08
4: C1-C2-N4-C5 174°; C2-N4-C5-C6 -79°; N4-C5-C6-C7 102°; C6-C7-C8-C9 160°; C10-C11-N12-O13 -1° | 0.46
5: C1-C2-N4-C5 177°; C2-N4-C5-C6 -81°; N4-C5-C6-C7 105°; C6-C7-C8-C9 166°; C10-C11-N12-O13 -180° | 0.46